**Geometry, computed (isolated molecules, Å, at the energy minimum)**

CS(=O)(=O)[C@H]1C[C@H]2NCC[C@@H]2CN1, C8H16N2O2S:

Rotational constants (GHz): 1.718, 0.402, 0.361

29
C8H16N2O2S
H 1.572 0.531 -0.666
H 0.361 -1.544 -0.344
C -0.165 1.743 -0.474
S -2.501 -1.431 -1.151
C 2.639 0.773 1.905
H 2.769 2.363 0.385
H 0.130 2.470 -1.229
O -3.467 -0.600 -1.817
C 0.575 -0.009 1.118
H 1.718 -0.977 2.532
C 2.018 1.846 0.978
N 1.841 -0.454 1.677
H -1.804 1.142 -1.562
H 2.600 1.101 2.946
H -0.062 0.487 1.872
H -0.957 -1.349 -2.917
H -0.716 2.276 0.314
C -0.257 -1.061 0.415
H -0.638 -1.822 1.096
H -0.770 -2.839 -1.927
H -2.147 -2.680 -3.052
C -1.468 -2.149 -2.389
H 3.681 0.580 1.656
N -0.988 0.721 -1.133
H 1.483 2.594 1.566
H -2.112 0.026 0.558
O -2.938 -2.462 -0.255
C 1.033 1.049 0.132
C -1.430 -0.328 -0.232

CS(=O)(=O)[C@H]1C[C@@H]2NCC[C@H]2CN1, C8H16N2O2S:

Rotational constants (GHz): 1.499, 0.475, 0.432

29
C8H16N2O2S
H -0.985 -1.567 0.967
H 2.647 1.854 2.749
C -0.028 0.013 -1.037
N -1.129 0.502 1.533
S 1.454 -0.068 2.052
H 3.241 1.218 1.176
H 0.810 0.151 -2.911
H -2.866 -1.424 -1.970
C -1.471 -0.304 -0.699
H 0.326 1.935 1.793
O 0.971 -0.297 3.389
O 1.795 -1.195 1.225
H -2.608 -0.866 1.054
H -0.445 -1.671 -3.443
N -0.102 0.216 -2.480
H -1.443 -2.322 -1.445
H -2.059 0.602 -0.874
H 0.579 -0.860 -0.768
C -1.001 -0.847 -2.992
H -1.657 -0.431 -3.755
C 0.454 1.207 -0.240
H 3.630 0.367 2.693
C -1.577 -0.667 0.763
H 1.513 1.408 -0.412
H -1.224 0.342 2.527
H -0.106 2.089 -0.557
C -1.801 -1.342 -1.763
C 0.195 0.993 1.254
C 2.887 0.966 2.172

O=Cc1cccc(C(=O)CC(F)(F)F)c1, C10H7F3O2:

Rotational constants (GHz): 1.096, 0.303, 0.248

22
C10H7F3O2
O -1.974 -1.787 0.175
C 0.776 2.066 -0.400
C -1.598 2.249 -0.788
C -0.864 -1.307 0.208
F -0.779 -3.710 1.923
H 2.141 3.762 -0.627
C 0.044 -3.577 0.885
H 1.513 0.158 0.182
H -2.718 0.434 -0.491
C -0.635 0.133 -0.119
F -0.492 -4.210 -0.157
C 0.355 -2.133 0.581
O 3.129 2.099 -0.069
H 1.079 -2.113 -0.233
C 2.116 2.691 -0.363
C 0.625 0.715 -0.084
C -0.332 2.829 -0.752
F 1.180 -4.222 1.196
H -2.459 2.841 -1.059
H -0.202 3.876 -0.995
H 0.840 -1.706 1.458
C -1.747 0.909 -0.472